Acidities of OCc1cc2ccccc2cc1COC(F)(F)F (calculated, gas phase, 298.15 K, ±0.03 eV):

{"ion_formed": "[O-]Cc1cc2ccccc2cc1COC(F)(F)F", "atom": "O", "deprotonation_enthalpy_ev": 15.547}